Geometry, computed (isolated molecules, Å, at the energy minimum)

CC(=O)N[C@@H](O)C(=O)Cc1ccc(C#N)cc1, C12H12N2O3:

Rotational constants (GHz): 0.850, 0.223, 0.201

29
CC(=O)N[C@@H](O)C(=O)Cc1ccc(C#N)cc1 C12H12N2O3
C -1.083 1.399 -0.853
H 1.913 -3.702 3.783
O 0.266 1.506 2.274
H -2.357 0.854 0.781
C -1.176 0.338 -3.021
C -1.550 0.383 -1.685
H -1.614 2.462 0.944
C 1.256 -2.356 2.283
H 2.316 -2.006 4.141
H 0.810 3.091 -3.113
N 0.381 1.245 -6.028
C -0.324 1.316 -3.534
H -0.958 -2.243 1.044
C -0.016 -0.613 1.225
H -1.539 -0.448 -3.667
H 0.139 3.160 -0.733
C 0.065 1.276 -4.914
C 0.151 2.337 -2.708
O -1.227 -1.322 1.174
H 1.142 -0.394 2.966
H -2.200 -0.380 -1.280
H 0.506 -0.706 0.264
C -0.349 0.858 1.459
C -1.455 1.440 0.609
N 0.853 -1.064 2.273
C 2.229 -2.754 3.357
C -0.229 2.371 -1.375
O 0.845 -3.146 1.441
H 3.204 -2.900 2.896

CC(=O)C[C@@H](F)Cc1ccc(F)cc1, C11H12F2O:

Rotational constants (GHz): 1.009, 0.448, 0.363

26
CC(=O)C[C@@H](F)Cc1ccc(F)cc1 C11H12F2O
H -0.688 -3.867 0.559
H 0.869 2.772 0.239
C -0.338 1.174 -0.530
O -2.017 -1.777 1.088
C 0.753 2.046 -0.554
H -1.314 -0.436 -1.556
C -0.785 0.609 1.901
H 0.866 -0.508 1.107
C -0.810 -1.827 1.188
H -1.607 0.475 2.603
H 0.384 -0.983 2.720
C -0.469 0.241 -1.558
C -0.021 -3.034 0.756
C 0.462 0.168 -2.590
C -0.004 -0.678 1.745
H -1.639 2.218 0.824
C 1.694 1.989 -1.575
H 0.365 -0.546 -3.395
H -2.213 0.627 0.332
F 2.436 0.984 -3.565
C -1.325 1.196 0.604
F 0.091 1.536 2.479
H 0.527 -2.781 -0.154
H 0.716 -3.304 1.512
C 1.529 1.046 -2.574
H 2.539 2.659 -1.606